**Reaction enthalpies from bond strengths (calculated, isolated molecules, 298.15 K, bond dissociation enthalpies in kcal/mol, ±0.5 kcal/mol)**

COC(O)CCC#N + hydrogen peroxide (OO) → COC(O)C(O)CC#N + water (O)
Broken: C-H in COC(O)CCC#N 102.2, O-O in hydrogen peroxide (OO) 50.1
Formed: C-O in COC(O)C(O)CC#N 99.8, H-O in water (O) 118.6
ΔH = 152.3 - 218.4 = -66.1 kcal/mol

COC(O)CCc1ccccc1 + methane (C) → COC(C)CCc1ccccc1 + water (O)
Broken: C-O in COC(O)CCc1ccccc1 99.4, C-H in methane (C) 104.7
Formed: C-C in COC(C)CCc1ccccc1 86.5, O-H in water (O) 118.6
ΔH = 204.1 - 205.1 = -1.0 kcal/mol

COC(O)C[N+](=O)[O-] + methane (C) → COC(C)O + nitromethane (C[N+](=O)[O-])
Broken: C-C in COC(O)C[N+](=O)[O-] 89.5, C-H in methane (C) 104.7
Formed: C-C in COC(C)O 89.9, C-H in nitromethane (C[N+](=O)[O-]) 101.0
ΔH = 194.2 - 190.9 = 3.3 kcal/mol

COCC(O)CC#N + bromine (BrBr) → N#CCBr + COCC(O)Br
Broken: C-C in COCC(O)CC#N 80.7, Br-Br in bromine (BrBr) 46.0
Formed: C-Br in N#CCBr 58.0, C-Br in COCC(O)Br 68.2
ΔH = 126.7 - 126.2 = 0.5 kcal/mol

COCC(O)CC(N)=O + hydrogen ([H][H]) → water (O) + COCCCC(N)=O
Broken: O-C in COCC(O)CC(N)=O 97.5, H-H in hydrogen ([H][H]) 104.1
Formed: O-H in water (O) 118.6, C-H in COCCCC(N)=O 99.1
ΔH = 201.6 - 217.7 = -16.1 kcal/mol